**Geometry (calculated, gas phase, Å, at the energy minimum)**

37
C15H19NOS
C -0.2112 3.0174 2.1683
H -0.1372 -2.5253 1.0507
C -1.7971 0.6217 -1.1214
H 0.7328 -2.7480 -1.8313
H 4.1406 -1.6668 -0.6323
H -2.1230 0.3534 -2.1284
C -1.8500 2.1913 0.6047
O 1.3265 0.2510 -0.8889
H 0.1344 -0.6180 -2.3236
H 3.6018 -3.0234 -1.6093
C 0.7256 -2.1731 -0.9030
H -2.3870 -1.7905 0.4128
C -2.5258 2.9104 2.8054
C -1.2052 3.2166 3.1200
C 2.3450 0.4504 -1.8416
S 2.9575 -1.0509 -2.6308
C 2.0906 -2.2812 -0.2371
C -0.9324 -0.3993 -0.4509
H -0.9555 3.6136 4.0933
C -0.5260 2.5040 0.9148
H -3.3072 3.0694 3.5354
H -3.8772 2.1969 1.2862
C 3.2886 -2.0733 -1.1759
H 0.2454 2.3332 0.1766
C -1.5959 -1.7733 -0.3345
H 1.9986 1.0748 -2.6711
H 2.1340 -1.5547 0.5740
H -0.6176 -3.7335 -0.1372
N -2.2268 1.7345 -0.6782
H 3.1466 0.9621 -1.3132
H -2.0333 -2.0589 -1.2956
C 0.3392 -0.6999 -1.2508
H 2.1820 -3.2703 0.2176
H -0.6352 -0.0600 0.5423
C -0.4105 -2.6735 0.0027
H 0.8167 3.2586 2.4009
C -2.8516 2.4148 1.5495

Structure: C(=N/c1ccccc1)/[C@H]1CC[C@@H]2CCSCO[C@@H]21

37
C15H19NOS
H 5.2662 -1.2889 -2.0211
H -2.8725 3.5380 0.9797
H -0.8362 -2.9176 0.9376
H 2.7965 -1.2369 -2.1436
H -3.3468 -0.1329 0.6359
C 2.5637 -0.3378 -0.2097
C -3.0148 1.3548 -1.9680
C -2.2958 0.1244 0.7853
S -3.9378 2.2708 -0.7011
C -1.5011 -2.1193 0.6077
C 4.6963 -0.8861 -1.1957
C -0.9795 -1.3849 -0.6466
H -3.6868 1.2792 -2.8191
H -0.8960 0.7738 -0.7735
C 3.3072 -0.8677 -1.2644
H -1.2626 -1.9055 -1.5624
C -2.2197 1.5126 1.4047
H -2.8845 1.5476 2.2698
H -2.1461 1.9653 -2.2362
H 2.6337 0.6228 1.6986
H -0.6710 -0.6669 1.9732
O -2.6143 0.0508 -1.6549
H 5.1099 0.5558 1.8391
H -2.2541 -1.2608 2.4836
H -2.4749 -2.5595 0.3902
C -1.6469 -0.0040 -0.6087
H 1.0438 -2.2611 -0.7850
C -2.5769 2.6421 0.4358
H -1.7172 2.9118 -0.1792
H 6.4295 -0.3969 -0.0277
C -1.6537 -0.9858 1.6172
N 1.1527 -0.2731 -0.2452
C 0.5161 -1.3220 -0.5823
C 5.3503 -0.3828 -0.0775
C 4.6074 0.1555 0.9699
H -1.2056 1.6922 1.7737
C 3.2216 0.1931 0.8997

Structure: C(=N\c1ccccc1)/[C@H]1CC[C@H]2CCSCO[C@@H]21